Computed electron affinities of radicals (gas phase, 298.15 K, ±2 kJ/mol)

radical: anion | electron affinity (kJ/mol)
C=C(C)CC[CH]C(N)=O: C=C(C)CC[CH-]C(N)=O | 151.2
C=C(C)CCCC([NH])=O: C=C(C)CCCC([NH-])=O | 274.6